# Acidities, calculated (isolated molecules, 298.15 K, ±0.02 eV)

## C#Cc1ccc2cc(Cl)oc2c1

ion formed	atom	deprotonation enthalpy (eV)
[C-]#Cc1ccc2cc(Cl)oc2c1	C	15.946

## NC(=O)CC(=O)ON=CCc1ccccc1

ion formed	atom	deprotonation enthalpy (eV)
NC(=O)[CH-]C(=O)ON=CCc1ccccc1	C	14.768
[NH-]C(=O)CC(=O)ON=CCc1ccccc1	N	15.149

## NCc1c(NC(=O)c2cccnc2)ccc2ccc(Cl)nc12

ion formed	atom	deprotonation enthalpy (eV)
NCc1c([N-]C(=O)c2cccnc2)ccc2ccc(Cl)nc12	N	14.451

## ONC1CCC2CNc3ccccc3C21

ion formed	atom	deprotonation enthalpy (eV)
ONC1CCC2C[N-]c3ccccc3C21	N	15.765
[O-]NC1CCC2CNc3ccccc3C21	O	16.026
O[N-]C1CCC2CNc3ccccc3C21	N	16.534

## COc1ncccc1CN

ion formed	atom	deprotonation enthalpy (eV)
COc1ncccc1C[NH-]	N	16.851

## CC(C)(C)C1CCC(N)C1

ion formed	atom	deprotonation enthalpy (eV)
CC(C)(C)C1CCC([NH-])C1	N	17.014